**Conformers, calculated (isolated molecules, atoms numbered as in the SMILES, hydrogens last, ±0.1 kcal/mol)**

CCOC[C@@](C)(CC(N)=O)c1[nH]nnc1SCS:

conformer: shape, energy above the lowest (kcal/mol)
1: C1-C2-O3-C4 178°; C2-O3-C4-C5 167°; O3-C4-C5-C6 -67°; C4-C5-C7-C8 52°; C5-C7-C8-N9 -90°; hydrogen bond N9-H···O3 2.18 Å; hydrogen bond N12-H···O10 1.87 Å, 0.00
2: C1-C2-O3-C4 -179°; C2-O3-C4-C5 -176°; O3-C4-C5-C6 -63°; C4-C5-C7-C8 61°; C5-C7-C8-N9 -172°, 4.02
3: C1-C2-O3-C4 72°; C2-O3-C4-C5 169°; O3-C4-C5-C6 -175°; C4-C5-C7-C8 -168°; C5-C7-C8-N9 -88°; hydrogen bond N12-H···O3 2.00 Å, 5.50
4: C1-C2-O3-C4 72°; C2-O3-C4-C5 166°; O3-C4-C5-C6 -171°; C4-C5-C7-C8 -154°; C5-C7-C8-N9 126°; hydrogen bond N12-H···O10 1.81 Å, 5.53
5: C1-C2-O3-C4 71°; C2-O3-C4-C5 154°; O3-C4-C5-C6 56°; C4-C5-C7-C8 179°; C5-C7-C8-N9 91°; hydrogen bond N12-H···O10 1.90 Å, 5.85

FC(F)CO[SiH2]Cl:

1: F1-C2-C4-O5 176°; C2-C4-O5-Si6 109°; C4-O5-Si6-Cl7 64°, 0.00
2: F1-C2-C4-O5 175°; C2-C4-O5-Si6 176°; C4-O5-Si6-Cl7 63°, 0.04
3: F1-C2-C4-O5 66°; C2-C4-O5-Si6 109°; C4-O5-Si6-Cl7 -61°, 0.42
4: F1-C2-C4-O5 174°; C2-C4-O5-Si6 81°; C4-O5-Si6-Cl7 -98°, 0.62
5: F1-C2-C4-O5 64°; C2-C4-O5-Si6 -88°; C4-O5-Si6-Cl7 -130°, 0.80

C=Cc1ccnc(C(C)C)c1:

1: C1-C2-C3-C4 6°; N6-C7-C8-C9 -61°, 0.00
2: C1-C2-C3-C4 -174°; N6-C7-C8-C9 -60°, 0.03
3: C1-C2-C3-C4 -4°; N6-C7-C8-C9 -122°, 0.80
4: C1-C2-C3-C4 170°; N6-C7-C8-C9 113°, 0.94

CN(C[C@@H]1CO1)C(=O)CCF:

1: C1-N2-C3-C4 82°; N2-C3-C4-C5 26°; C1-N2-C7-O8 -175°; N2-C7-C9-C10 -178°; C7-C9-C10-F11 180°, 0.00
2: C1-N2-C3-C4 87°; N2-C3-C4-C5 28°; C1-N2-C7-O8 -177°; N2-C7-C9-C10 154°; C7-C9-C10-F11 -72°, 0.70
3: C1-N2-C3-C4 -80°; N2-C3-C4-C5 145°; C1-N2-C7-O8 165°; N2-C7-C9-C10 -165°; C7-C9-C10-F11 75°, 0.99
4: C1-N2-C3-C4 77°; N2-C3-C4-C5 146°; C1-N2-C7-O8 3°; N2-C7-C9-C10 -179°; C7-C9-C10-F11 179°, 1.25
5: C1-N2-C3-C4 83°; N2-C3-C4-C5 -92°; C1-N2-C7-O8 -170°; N2-C7-C9-C10 179°; C7-C9-C10-F11 180°, 1.55

C=C(C)[C@@H](CCC(=O)O)OC(C)=O:

1: C1-C2-C4-C5 117°; C2-C4-C5-C6 -175°; C4-C5-C6-C7 65°; C5-C6-C7-O8 15°; C6-C7-O9-H24 180°, 0.00
2: C1-C2-C4-C5 118°; C2-C4-C5-C6 -63°; C4-C5-C6-C7 -180°; C5-C6-C7-O8 -8°; C6-C7-O9-H24 179°, 0.49
3: C1-C2-C4-C5 110°; C2-C4-C5-C6 -65°; C4-C5-C6-C7 83°; C5-C6-C7-O8 30°; C6-C7-O9-H24 -177°, 0.57
4: C1-C2-C4-C5 127°; C2-C4-C5-C6 -61°; C4-C5-C6-C7 180°; C5-C6-C7-O8 -1°; C6-C7-O9-H24 180°, 0.68
5: C1-C2-C4-C5 121°; C2-C4-C5-C6 -176°; C4-C5-C6-C7 178°; C5-C6-C7-O8 0°; C6-C7-O9-H24 -180°, 0.80

C#C/C=C/C=C/C=C/c1ccco1:

1: C3-C4-C5-C6 180°; C5-C6-C7-C8 -180°; C7-C8-C9-C10 -180°, 0.00
2: C3-C4-C5-C6 -180°; C5-C6-C7-C8 -180°; C7-C8-C9-C10 0°, 1.25
3: C3-C4-C5-C6 -179°; C5-C6-C7-C8 22°; C7-C8-C9-C10 -179°, 3.28
4: C3-C4-C5-C6 22°; C5-C6-C7-C8 -179°; C7-C8-C9-C10 180°, 3.33
5: C3-C4-C5-C6 -180°; C5-C6-C7-C8 22°; C7-C8-C9-C10 7°, 4.57